Bond dissociation enthalpy by substituent, calculated (isolated molecules, 298.15 K, from a machine-learned potential, ±2 kJ/mol)

substituent: molecule, product, bond dissociation enthalpy (kJ/mol)
amino: CC(C)(C)COCN, CC(C)(C)[CH]OCN + [H], 399.5
dimethylamino: CN(C)COCC(C)(C)C, CN(C)CO[CH]C(C)(C)C + [H], 400.1
cyclopropyl: CC(C)(C)COCC1CC1, CC(C)(C)[CH]OCC1CC1 + [H], 400.9
ethyl: CCCOCC(C)(C)C, CCCO[CH]C(C)(C)C + [H], 401.0
methyl: CCOCC(C)(C)C, CCO[CH]C(C)(C)C + [H], 401.1
H: COCC(C)(C)C, CO[CH]C(C)(C)C + [H], 401.1
tert-butyl: CC(C)(C)COCC(C)(C)C, CC(C)(C)[CH]OCC(C)(C)C + [H], 401.1
isopropyl: CC(C)COCC(C)(C)C, CC(C)CO[CH]C(C)(C)C + [H], 401.3
benzyl: CC(C)(C)COCCc1ccccc1, CC(C)(C)[CH]OCCc1ccccc1 + [H], 401.4
formyl: CC(C)(C)COCC=O, CC(C)(C)[CH]OCC=O + [H], 401.7
aminomethyl: CC(C)(C)COCCN, CC(C)(C)[CH]OCCN + [H], 402.1
acetyl: CC(=O)COCC(C)(C)C, CC(=O)CO[CH]C(C)(C)C + [H], 402.1
vinyl: C=CCOCC(C)(C)C, C=CCO[CH]C(C)(C)C + [H], 402.1
hydroxymethyl: CC(C)(C)COCCO, CC(C)(C)[CH]OCCO + [H], 402.9
4-cyanophenyl: CC(C)(C)COCc1ccc(C#N)cc1, CC(C)(C)[CH]OCc1ccc(C#N)cc1 + [H], 403.1
methylthio: CSCOCC(C)(C)C, CSCO[CH]C(C)(C)C + [H], 403.4
acetamido: CC(=O)NCOCC(C)(C)C, CC(=O)NCO[CH]C(C)(C)C + [H], 403.4
phenyl: CC(C)(C)COCc1ccccc1, CC(C)(C)[CH]OCc1ccccc1 + [H], 403.6
ethynyl: C#CCOCC(C)(C)C, C#CCO[CH]C(C)(C)C + [H], 403.6
methoxy: COCOCC(C)(C)C, COCO[CH]C(C)(C)C + [H], 403.7
methoxycarbonyl: COC(=O)COCC(C)(C)C, COC(=O)CO[CH]C(C)(C)C + [H], 403.8
hydroxy: CC(C)(C)COCO, CC(C)(C)[CH]OCO + [H], 404.2
mercapto: CC(C)(C)COCS, CC(C)(C)[CH]OCS + [H], 404.2
carboxy: CC(C)(C)COCC(=O)O, CC(C)(C)[CH]OCC(=O)O + [H], 404.3
carbamoyl: CC(C)(C)COCC(N)=O, CC(C)(C)[CH]OCC(N)=O + [H], 404.7
trifluoromethyl: CC(C)(C)COCC(F)(F)F, CC(C)(C)[CH]OCC(F)(F)F + [H], 405.3
acetoxy: CC(=O)OCOCC(C)(C)C, CC(=O)OCO[CH]C(C)(C)C + [H], 405.3
methylsulfonyl: CC(C)(C)COCS(C)(=O)=O, CC(C)(C)[CH]OCS(C)(=O)=O + [H], 407.0
bromo: CC(C)(C)COCBr, CC(C)(C)[CH]OCBr + [H], 408.3
cyano: CC(C)(C)COCC#N, CC(C)(C)[CH]OCC#N + [H], 408.8
nitro: CC(C)(C)COC[N+](=O)[O-], CC(C)(C)[CH]OC[N+](=O)[O-] + [H], 409.8
chloro: CC(C)(C)COCCl, CC(C)(C)[CH]OCCl + [H], 410.1
fluoro: CC(C)(C)COCF, CC(C)(C)[CH]OCF + [H], 410.1

bromo: NC(=O)CCCCCBr, [CH2]CCC(N)=O + [CH2]CBr, 367.7
ethyl: CCCCCCCC(N)=O, [CH2]CCC + [CH2]CCC(N)=O, 369.8
mercapto: NC(=O)CCCCCS, [CH2]CCC(N)=O + [CH2]CS, 370.3
tert-butyl: CC(C)(C)CCCCCC(N)=O, [CH2]CC(C)(C)C + [CH2]CCC(N)=O, 370.8
aminomethyl: NCCCCCCC(N)=O, [CH2]CCN + [CH2]CCC(N)=O, 371.1
methyl: CCCCCCC(N)=O, [CH2]CC + [CH2]CCC(N)=O, 371.1
methylthio: CSCCCCCC(N)=O, [CH2]CSC + [CH2]CCC(N)=O, 371.5
H: CCCCCC(N)=O, [CH2]C + [CH2]CCC(N)=O, 371.6
isopropyl: CC(C)CCCCCC(N)=O, [CH2]CC(C)C + [CH2]CCC(N)=O, 372.6
cyclopropyl: NC(=O)CCCCCC1CC1, [CH2]CCC(N)=O + [CH2]CC1CC1, 373.2
vinyl: C=CCCCCCC(N)=O, [CH2]CC=C + [CH2]CCC(N)=O, 374.8
chloro: NC(=O)CCCCCCl, [CH2]CCC(N)=O + [CH2]CCl, 375.4
carboxy: NC(=O)CCCCCC(=O)O, [CH2]CCC(N)=O + [CH2]CC(=O)O, 375.9
fluoro: NC(=O)CCCCCF, [CH2]CCC(N)=O + [CH2]CF, 376.9
hydroxy: NC(=O)CCCCCO, [CH2]CCC(N)=O + [CH2]CO, 377.3
methoxycarbonyl: COC(=O)CCCCCC(N)=O, [CH2]CC(=O)OC + [CH2]CCC(N)=O, 377.9
methoxy: COCCCCCC(N)=O, [CH2]COC + [CH2]CCC(N)=O, 378.1
trifluoromethyl: NC(=O)CCCCCC(F)(F)F, [CH2]CCC(N)=O + [CH2]CC(F)(F)F, 379.0
amino: NCCCCCC(N)=O, [CH2]CN + [CH2]CCC(N)=O, 379.1
ethynyl: C#CCCCCCC(N)=O, C#CC[CH2] + [CH2]CCC(N)=O, 379.1
benzyl: NC(=O)CCCCCCc1ccccc1, [CH2]CCC(N)=O + [CH2]CCc1ccccc1, 379.2
hydroxymethyl: NC(=O)CCCCCCO, [CH2]CCC(N)=O + [CH2]CCO, 379.7
methylsulfonyl: CS(=O)(=O)CCCCCC(N)=O, [CH2]CS(C)(=O)=O + [CH2]CCC(N)=O, 381.2
formyl: NC(=O)CCCCCC=O, [CH2]CCC(N)=O + [CH2]CC=O, 381.4
phenyl: NC(=O)CCCCCc1ccccc1, [CH2]CCC(N)=O + [CH2]Cc1ccccc1, 381.8
dimethylamino: CN(C)CCCCCC(N)=O, [CH2]CN(C)C + [CH2]CCC(N)=O, 382.7
acetoxy: CC(=O)OCCCCCC(N)=O, [CH2]COC(C)=O + [CH2]CCC(N)=O, 383.9
nitro: NC(=O)CCCCC[N+](=O)[O-], [CH2]CCC(N)=O + [CH2]C[N+](=O)[O-], 384.3
acetyl: CC(=O)CCCCCC(N)=O, [CH2]CC(C)=O + [CH2]CCC(N)=O, 384.4
cyano: N#CCCCCCC(N)=O, [CH2]CC#N + [CH2]CCC(N)=O, 386.0
carbamoyl: NC(=O)CCCCCC(N)=O, [CH2]CC(N)=O + [CH2]CCC(N)=O, 389.0
acetamido: CC(=O)NCCCCCC(N)=O, [CH2]CNC(C)=O + [CH2]CCC(N)=O, 393.2

phenyl: CC(CCc1ccccc1)C1CC1, C[C](CCc1ccccc1)C1CC1 + [H], 397.3
acetamido: CC(=O)NCCC(C)C1CC1, C[C](CCNC(C)=O)C1CC1 + [H], 397.6
cyclopropyl: CC(CCC1CC1)C1CC1, C[C](CCC1CC1)C1CC1 + [H], 398.3
mercapto: CC(CCS)C1CC1, C[C](CCS)C1CC1 + [H], 398.4
methyl: CCCC(C)C1CC1, CCC[C](C)C1CC1 + [H], 399.6
hydroxy: CC(CCO)C1CC1, C[C](CCO)C1CC1 + [H], 399.7
nitro: CC(CC[N+](=O)[O-])C1CC1, C[C](CC[N+](=O)[O-])C1CC1 + [H], 400.1
vinyl: C=CCCC(C)C1CC1, C=CCC[C](C)C1CC1 + [H], 400.5
hydroxymethyl: CC(CCCO)C1CC1, C[C](CCCO)C1CC1 + [H], 400.6
isopropyl: CC(C)CCC(C)C1CC1, C[C](CCC(C)C)C1CC1 + [H], 400.7
tert-butyl: CC(CCC(C)(C)C)C1CC1, C[C](CCC(C)(C)C)C1CC1 + [H], 400.8
ethyl: CCCCC(C)C1CC1, CCCC[C](C)C1CC1 + [H], 401.0
amino: CC(CCN)C1CC1, C[C](CCN)C1CC1 + [H], 401.2
methylthio: CSCCC(C)C1CC1, CSCC[C](C)C1CC1 + [H], 401.2
benzyl: CC(CCCc1ccccc1)C1CC1, C[C](CCCc1ccccc1)C1CC1 + [H], 401.2
aminomethyl: CC(CCCN)C1CC1, C[C](CCCN)C1CC1 + [H], 401.3
H: CCC(C)C1CC1, CC[C](C)C1CC1 + [H], 401.7
carbamoyl: CC(CCC(N)=O)C1CC1, C[C](CCC(N)=O)C1CC1 + [H], 402.4
methoxycarbonyl: COC(=O)CCC(C)C1CC1, COC(=O)CC[C](C)C1CC1 + [H], 402.7
methylsulfonyl: CC(CCS(C)(=O)=O)C1CC1, C[C](CCS(C)(=O)=O)C1CC1 + [H], 402.8
bromo: CC(CCBr)C1CC1, C[C](CCBr)C1CC1 + [H], 403.0
cyano: CC(CCC#N)C1CC1, C[C](CCC#N)C1CC1 + [H], 403.0
fluoro: CC(CCF)C1CC1, C[C](CCF)C1CC1 + [H], 403.1
acetyl: CC(=O)CCC(C)C1CC1, C[C](CCC(C)=O)C1CC1 + [H], 403.3
ethynyl: C#CCCC(C)C1CC1, C#CCC[C](C)C1CC1 + [H], 403.4
methoxy: COCCC(C)C1CC1, COCC[C](C)C1CC1 + [H], 403.6
trifluoromethyl: CC(CCC(F)(F)F)C1CC1, C[C](CCC(F)(F)F)C1CC1 + [H], 403.6
chloro: CC(CCCl)C1CC1, C[C](CCCl)C1CC1 + [H], 403.6
formyl: CC(CCC=O)C1CC1, C[C](CCC=O)C1CC1 + [H], 404.9
acetoxy: CC(=O)OCCC(C)C1CC1, C[C](CCOC(C)=O)C1CC1 + [H], 405.7
dimethylamino: CC(CCN(C)C)C1CC1, C[C](CCN(C)C)C1CC1 + [H], 406.3
carboxy: CC(CCC(=O)O)C1CC1, C[C](CCC(=O)O)C1CC1 + [H], 406.4